## Computed reaction energies (gas phase, 298.15 K, ±3 kJ/mol)

reaction: type | ΔH (kJ/mol)
CN(CCl)C1=CC1S(C)=O + Cl = CN(C)C1=CC1S(C)=O + ClCl: reverse of the chlorination of a saturated carbon | 132.2
CN(C)C1(Br)C(Br)C1S(C)=O = CN(C)C1=CC1S(C)=O + BrBr: reverse of the addition of bromine to the C=C bond | 174.8
CN(C)C1C(Br)C1S(C)=O = CN(C)C1=CC1S(C)=O + Br: reverse of the addition of hydrogen bromide to the C=C bond | 121.8
CN(C)C1C(O)C1S(C)=O = CN(C)C1=CC1S(C)=O + O: reverse of the addition of water to the C=C bond | 110.0
COC(Cl)CC(C)S + Cl = COCCC(C)S + ClCl: reverse of the chlorination of a saturated carbon | 148.7
CCCOC + CCS = COCCC(C)S + C: reverse of the exchange of groups with methane | -20.1
COCCC(S)CCl + Cl = COCCC(C)S + ClCl: reverse of the chlorination of a saturated carbon | 121.8
CCC=NOC(C)=O + CO = CC(=O)ON=CCCO + C: reverse of the exchange of groups with methane | -32.4
C=NOC(C)=O + CCCO = CC(=O)ON=CCCO + C: reverse of the exchange of groups with methane | -42.1
CC(=O)ONCCCO = CC(=O)ON=CCCO + [H][H]: reverse of the hydrogenation of the C=N bond | 76.2
C=CC=NOC(C)=O + O = CC(=O)ON=CCCO: reverse of the loss of water | -33.5
CC(F)CC(Cl)C(F)(F)F + Cl = CC(F)CCC(F)(F)F + ClCl: reverse of the chlorination of a saturated carbon | 106.5
CCCC(C)F + FC(F)F = CC(F)CCC(F)(F)F + C: reverse of the exchange of groups with methane | -42.7
CCCC(F)(F)F + CCF = CC(F)CCC(F)(F)F + C: reverse of the exchange of groups with methane | -29.1
FC(CCl)CCC(F)(F)F + Cl = CC(F)CCC(F)(F)F + ClCl: reverse of the chlorination of a saturated carbon | 109.4
O=C(CCl)OC1CN1CF + Cl = CC(=O)OC1CN1CF + ClCl: reverse of the chlorination of a saturated carbon | 95.1
CC + O=COC1CN1CF = CC(=O)OC1CN1CF + C: reverse of the exchange of groups with methane | -43.2
CC(=O)OC1CN1C(F)Cl + Cl = CC(=O)OC1CN1CF + ClCl: reverse of the chlorination of a saturated carbon | 127.1
CC(=O)O + OC1CN1CF = CC(=O)OC1CN1CF + O: reverse of the hydrolysis of the C(=O)-O bond | -7.8
OC(Cl)c1ccnc(F)n1 + Cl = OCc1ccnc(F)n1 + ClCl: reverse of the chlorination of a saturated carbon | 133.7
O=Cc1ccnc(F)n1 + [H][H] = OCc1ccnc(F)n1: reverse of the loss of hydrogen from the alcohol | -82.6
OCc1cc(Cl)nc(F)n1 + Cl = OCc1ccnc(F)n1 + ClCl: reverse of the chlorination of the aromatic ring | 123.5
O=[N+]([O-])c1cnc(F)nc1CO + O = OCc1ccnc(F)n1 + O[N+](=O)[O-]: reverse of the nitration of the aromatic ring with nitric acid | 98.4
O=C1C=C(F)C(=O)CC1 = O=C1C=CC(=O)C(F)=C1 + [H][H]: reverse of the hydrogenation of the C=C bond | 106.6
O=C1C=CC(O)(O)C(F)=C1 = O=C1C=CC(=O)C(F)=C1 + O: reverse of the hydration of the carbonyl group | 10.2
N#CC1(O)C=CC(=O)C(F)=C1 = O=C1C=CC(=O)C(F)=C1 + C#N: reverse of the addition of hydrogen cyanide to the carbonyl group | 10.7
O=C1C=CC(=O)C(F)C1O = O=C1C=CC(=O)C(F)=C1 + O: reverse of the addition of water to the C=C bond | 15.1
C=CC(F)(Cl)N=C=O + Cl = C=CC(F)N=C=O + ClCl: reverse of the chlorination of a saturated carbon | 122.7
O=C=NC(F)CCBr = C=CC(F)N=C=O + Br: reverse of the addition of hydrogen bromide to the C=C bond | 80.0
CC(Br)C(F)N=C=O = C=CC(F)N=C=O + Br: reverse of the addition of hydrogen bromide to the C=C bond | 81.2
C=CC + O=C=NCF = C=CC(F)N=C=O + C: reverse of the exchange of groups with methane | -23.3